**Electron affinities of radicals (calculated, isolated molecules, 298.15 K, machine-learned potential, ±0.5 kcal/mol)**

radical,anion,electron affinity (kcal/mol)
[O]B(O)C1C=C1,[O-]B(O)C1C=C1,66.0
[O]B(O)C1C=C1c1ccncc1,[O-]B(O)C1C=C1c1ccncc1,73.5